Calculated geometry and vibrations of N/C=C/C(N)=O, C3H6N2O (isolated molecules, Å, at the energy minimum)

12
N/C=C/C(N)=O C3H6N2O
N 0.2463 2.2718 0.7120
H -0.1767 -3.1393 -0.7495
C -0.3084 -1.1764 -0.2322
H 1.1378 0.2950 -0.7238
N 0.1165 -2.2175 -1.0108
C -0.3934 1.0611 0.6851
C 0.2423 0.0465 -0.1687
H 1.0394 -2.1656 -1.4026
H -1.2013 -1.3592 0.3517
H 0.9249 2.5016 0.0118
O -1.3935 0.8585 1.3552
H -0.2339 3.0236 1.1717

Vibrational wavenumbers, cm⁻¹: 119, 188, 212, 271, 392, 413, 460, 494, 543, 645, 744, 815, 932, 1013, 1078, 1094, 1230, 1314, 1329, 1425, 1625, 1655, 1702, 1755, 3171, 3193, 3603, 3606, 3722, 3742
Zero-point energy: 254 kJ/mol
Entropy at 298.15 K (vibrations below 60 cm^-1 counted as 60): 335.4 J/(mol K)
Rotational constants (GHz): 10.195, 1.968, 1.652